Conformers, calculated (isolated molecules, atoms numbered as in the SMILES, hydrogens last, ±0.4 kJ/mol)

C=C[C@H]1C[C@H](C)S[C@](S)(Cc2ccc(C(N)=O)nc2C)C1:

{"conformer": "1", "shape": "C1-C2-C3-C4 128°; S7-C8-S9-H32 -60°; S7-C8-C10-C11 69°; C8-C10-C11-C12 -78°; C13-C14-C15-N16 -179°; C2 on C3 axial; C6 on C5 equatorial; S9 on C8 axial; C10 on C8 equatorial", "relative_energy_kj_per_mol": 0.00}
{"conformer": "2", "shape": "C1-C2-C3-C4 131°; S7-C8-S9-H32 166°; S7-C8-C10-C11 177°; C8-C10-C11-C12 -87°; C13-C14-C15-N16 -180°; C2 on C3 axial; C6 on C5 equatorial; S9 on C8 axial; C10 on C8 equatorial", "relative_energy_kj_per_mol": 3.09}
{"conformer": "3", "shape": "C1-C2-C3-C4 131°; S7-C8-S9-H32 -54°; S7-C8-C10-C11 -167°; C8-C10-C11-C12 -76°; C13-C14-C15-N16 -179°; C2 on C3 axial; C6 on C5 equatorial; S9 on C8 axial; C10 on C8 equatorial", "relative_energy_kj_per_mol": 6.65}
{"conformer": "4", "shape": "C1-C2-C3-C4 -120°; S7-C8-S9-H32 -51°; S7-C8-C10-C11 51°; C8-C10-C11-C12 80°; C13-C14-C15-N16 -180°", "relative_energy_kj_per_mol": 10.46}
{"conformer": "5", "shape": "C1-C2-C3-C4 -1°; S7-C8-S9-H32 170°; S7-C8-C10-C11 -69°; C8-C10-C11-C12 -85°; C13-C14-C15-N16 -179°", "relative_energy_kj_per_mol": 14.36}

C=C[C@H]1C[C@H](C)S[C@@](S)(Cc2ccc(C(N)=O)nc2C)C1:

{"conformer": "1", "shape": "C1-C2-C3-C4 123°; S7-C8-S9-H32 -178°; S7-C8-C10-C11 -176°; C8-C10-C11-C12 89°; C13-C14-C15-N16 180°; C2 on C3 equatorial; C6 on C5 axial; S9 on C8 axial; C10 on C8 equatorial", "relative_energy_kj_per_mol": 0.00}
{"conformer": "2", "shape": "C1-C2-C3-C4 -4°; S7-C8-S9-H32 53°; S7-C8-C10-C11 -70°; C8-C10-C11-C12 77°; C13-C14-C15-N16 178°; C2 on C3 equatorial; C6 on C5 axial; S9 on C8 axial; C10 on C8 equatorial", "relative_energy_kj_per_mol": 2.02}
{"conformer": "3", "shape": "C1-C2-C3-C4 -119°; S7-C8-S9-H32 52°; S7-C8-C10-C11 -70°; C8-C10-C11-C12 77°; C13-C14-C15-N16 179°; C2 on C3 equatorial; C6 on C5 axial; S9 on C8 axial; C10 on C8 equatorial", "relative_energy_kj_per_mol": 2.08}
{"conformer": "4", "shape": "C1-C2-C3-C4 121°; S7-C8-S9-H32 -179°; S7-C8-C10-C11 72°; C8-C10-C11-C12 -82°; C13-C14-C15-N16 -179°; C2 on C3 equatorial; C6 on C5 axial; S9 on C8 axial; C10 on C8 equatorial", "relative_energy_kj_per_mol": 2.38}
{"conformer": "5", "shape": "C1-C2-C3-C4 120°; S7-C8-S9-H32 42°; S7-C8-C10-C11 173°; C8-C10-C11-C12 80°; C13-C14-C15-N16 179°; C2 on C3 equatorial; C6 on C5 axial; S9 on C8 axial; C10 on C8 equatorial", "relative_energy_kj_per_mol": 5.94}

C=C[C@H]1C[C@@H](C)S[C@](S)(Cc2ccc(C(N)=O)nc2C)C1:

{"conformer": "1", "shape": "C1-C2-C3-C4 -5°; S7-C8-S9-H32 157°; S7-C8-C10-C11 64°; C8-C10-C11-C12 -79°; C13-C14-C15-N16 -180°; C2 on C3 equatorial; C6 on C5 equatorial; S9 on C8 equatorial; C10 on C8 axial", "relative_energy_kj_per_mol": 0.00}
{"conformer": "2", "shape": "C1-C2-C3-C4 119°; S7-C8-S9-H32 -45°; S7-C8-C10-C11 53°; C8-C10-C11-C12 80°; C13-C14-C15-N16 180°", "relative_energy_kj_per_mol": 10.41}
{"conformer": "3", "shape": "C1-C2-C3-C4 116°; S7-C8-S9-H32 -56°; S7-C8-C10-C11 69°; C8-C10-C11-C12 -77°; C13-C14-C15-N16 -179°; C2 on C3 axial; C6 on C5 axial; S9 on C8 axial; C10 on C8 equatorial", "relative_energy_kj_per_mol": 13.31}
{"conformer": "4", "shape": "C1-C2-C3-C4 6°; S7-C8-S9-H32 177°; S7-C8-C10-C11 -63°; C8-C10-C11-C12 -80°; C13-C14-C15-N16 -180°", "relative_energy_kj_per_mol": 14.00}
{"conformer": "5", "shape": "C1-C2-C3-C4 117°; S7-C8-S9-H32 174°; S7-C8-C10-C11 176°; C8-C10-C11-C12 -88°; C13-C14-C15-N16 -179°; C2 on C3 axial; C6 on C5 axial; S9 on C8 axial; C10 on C8 equatorial", "relative_energy_kj_per_mol": 14.91}